Calculated bond lengths and angles of COCCC(Br)Br (isolated molecules, atoms numbered as in the SMILES, hydrogens last):

bond: length (Å)
- C1-O2: 1.410
- O2-C3: 1.410
- C3-C4: 1.513
- C4-C5: 1.513
- C5-Br6: 1.939
- C5-Br7: 1.936

angle: value (degrees)
- C1-O2-C3: 111.5
- O2-C3-C4: 108.1
- C3-C4-C5: 112.4
- C4-C5-Br6: 111.7
- C4-C5-Br7: 110.3
- Br6-C5-Br7: 110.0